## Enthalpies of isomers of C13H19F2N5O2S2 (calculated, gas phase, 298.15 K, ±1.4 kJ/mol)

isomer: ΔH relative to the lowest isomer listed (kJ/mol)
O=S(=O)(c1ncn[nH]1)[C@H]1NC[C@H]2CCC[C@H](C(F)F)[C@]23NCS[C@H]13: 0.0
O=S(=O)(c1ncn[nH]1)[C@H]1NC[C@H]2CCC[C@H](C(F)F)[C@@]23NCS[C@@H]13: 12.3
O=S(=O)(c1ncn[nH]1)[C@H]1NC[C@H]2CCC[C@@H](C(F)F)[C@]23NCS[C@H]13: 17.8
O=S(=O)(c1ncn[nH]1)[C@H]1NC[C@H]2CCC[C@H](C(F)F)[C@]23NCS[C@@H]13: 52.0